**Computed acidities (isolated molecules, 298.15 K, machine-learned potential, ±1.8 kJ/mol)**

**CN(C)CC(=O)S**

ion formed,atom,deprotonation enthalpy (kJ/mol)
CN(C)CC(=O)[S-],S,1403
CN(C)[CH-]C(=O)S,C,1501

**COCC(=O)S**

ion formed,atom,deprotonation enthalpy (kJ/mol)
COCC(=O)[S-],S,1391
CO[CH-]C(=O)S,C,1499

**CS(=O)(=O)CC(=O)S**

ion formed,atom,deprotonation enthalpy (kJ/mol)
CS(=O)(=O)CC(=O)[S-],S,1345
CS(=O)(=O)[CH-]C(=O)S,C,1389
[CH2-]S(=O)(=O)CC(=O)S,C,1476